Enthalpies of homolysis, calculated (isolated molecules, 298.15 K, ±2 kJ/mol)

O=C=NCC(F)F:

{"bond": "C-N", "radicals_formed": "[N]=C=O + [CH2]C(F)F", "enthalpy_of_homolysis_kj_per_mol": 383.8}
{"bond": "C-C", "radicals_formed": "[CH2]N=C=O + F[CH]F", "enthalpy_of_homolysis_kj_per_mol": 367.0}
{"bond": "C-F", "radicals_formed": "O=C=NC[CH]F + [F]", "enthalpy_of_homolysis_kj_per_mol": 505.3}
{"bond": "C-H", "radicals_formed": "O=C=N[CH]C(F)F + [H]", "enthalpy_of_homolysis_kj_per_mol": 394.7}
{"bond": "C-H", "radicals_formed": "O=C=NC[C](F)F + [H]", "enthalpy_of_homolysis_kj_per_mol": 428.7}

CCc1nsnc1C#N:

{"bond": "C-C", "radicals_formed": "[CH3] + [CH2]c1nsnc1C#N", "enthalpy_of_homolysis_kj_per_mol": 335.7}
{"bond": "C-C", "radicals_formed": "[CH2]C + N#Cc1[c]nsn1", "enthalpy_of_homolysis_kj_per_mol": 453.0}
{"bond": "C-C", "radicals_formed": "CCc1[c]nsn1 + [C]#N", "enthalpy_of_homolysis_kj_per_mol": 545.6}
{"bond": "C-H", "radicals_formed": "[CH2]Cc1nsnc1C#N + [H]", "enthalpy_of_homolysis_kj_per_mol": 428.8}
{"bond": "C-H", "radicals_formed": "C[CH]c1nsnc1C#N + [H]", "enthalpy_of_homolysis_kj_per_mol": 368.0}

COCC(C)N[N+](=O)[O-]:

{"bond": "C-O", "radicals_formed": "[CH3] + CC(C[O])N[N+](=O)[O-]", "enthalpy_of_homolysis_kj_per_mol": 354.3}
{"bond": "C-O", "radicals_formed": "C[O] + [CH2]C(C)N[N+](=O)[O-]", "enthalpy_of_homolysis_kj_per_mol": 366.8}
{"bond": "C-C", "radicals_formed": "[CH2]OC + C[CH]N[N+](=O)[O-]", "enthalpy_of_homolysis_kj_per_mol": 344.6}
{"bond": "C-C", "radicals_formed": "COC[CH]N[N+](=O)[O-] + [CH3]", "enthalpy_of_homolysis_kj_per_mol": 357.8}
{"bond": "C-N", "radicals_formed": "C[CH]COC + [NH][N+](=O)[O-]", "enthalpy_of_homolysis_kj_per_mol": 390.1}
{"bond": "C-H", "radicals_formed": "[CH2]OCC(C)N[N+](=O)[O-] + [H]", "enthalpy_of_homolysis_kj_per_mol": 406.2}
{"bond": "C-H", "radicals_formed": "CO[CH]C(C)N[N+](=O)[O-] + [H]", "enthalpy_of_homolysis_kj_per_mol": 403.8}
{"bond": "C-H", "radicals_formed": "COC[C](C)N[N+](=O)[O-] + [H]", "enthalpy_of_homolysis_kj_per_mol": 402.3}
{"bond": "C-H", "radicals_formed": "[CH2]C(COC)N[N+](=O)[O-] + [H]", "enthalpy_of_homolysis_kj_per_mol": 430.1}
{"bond": "N-H", "radicals_formed": "COCC(C)[N][N+](=O)[O-] + [H]", "enthalpy_of_homolysis_kj_per_mol": 426.6}
{"bond": "N-N", "radicals_formed": "COCC(C)[NH] + O=[N+][O-]", "enthalpy_of_homolysis_kj_per_mol": 216.3}

C=CC1C2C=CC=CC12:

{"bond": "C-C", "radicals_formed": "[CH]=C + [CH]1C2C=CC=CC12", "enthalpy_of_homolysis_kj_per_mol": 459.7}
{"bond": "C-H", "radicals_formed": "[CH]=CC1C2C=CC=CC12 + [H]", "enthalpy_of_homolysis_kj_per_mol": 464.2}
{"bond": "C-H", "radicals_formed": "C=[C]C1C2C=CC=CC12 + [H]", "enthalpy_of_homolysis_kj_per_mol": 443.6}
{"bond": "C-H", "radicals_formed": "C=C[C]1C2C=CC=CC12 + [H]", "enthalpy_of_homolysis_kj_per_mol": 402.2}
{"bond": "C-H", "radicals_formed": "C=CC1[C]2C=CC=CC21 + [H]", "enthalpy_of_homolysis_kj_per_mol": 424.4}
{"bond": "C-H", "radicals_formed": "C=CC1C2[C]=CC=CC21 + [H]", "enthalpy_of_homolysis_kj_per_mol": 459.8}
{"bond": "C-H", "radicals_formed": "C=CC1C2C=[C]C=CC12 + [H]", "enthalpy_of_homolysis_kj_per_mol": 468.7}

CSCNC(=O)CCO:

{"bond": "C-S", "radicals_formed": "[CH3] + O=C(CCO)NC[S]", "enthalpy_of_homolysis_kj_per_mol": 315.4}
{"bond": "C-S", "radicals_formed": "C[S] + [CH2]NC(=O)CCO", "enthalpy_of_homolysis_kj_per_mol": 283.1}
{"bond": "C-N", "radicals_formed": "[CH2]SC + [NH]C(=O)CCO", "enthalpy_of_homolysis_kj_per_mol": 378.0}
{"bond": "C-N", "radicals_formed": "CSC[NH] + O=[C]CCO", "enthalpy_of_homolysis_kj_per_mol": 412.0}
{"bond": "C-C", "radicals_formed": "CSCN[C]=O + [CH2]CO", "enthalpy_of_homolysis_kj_per_mol": 380.4}
{"bond": "C-C", "radicals_formed": "[CH2]C(=O)NCSC + [CH2]O", "enthalpy_of_homolysis_kj_per_mol": 359.6}
{"bond": "C-O", "radicals_formed": "[CH2]CC(=O)NCSC + [OH]", "enthalpy_of_homolysis_kj_per_mol": 406.8}
{"bond": "C-H", "radicals_formed": "[CH2]SCNC(=O)CCO + [H]", "enthalpy_of_homolysis_kj_per_mol": 395.4}
{"bond": "C-H", "radicals_formed": "CS[CH]NC(=O)CCO + [H]", "enthalpy_of_homolysis_kj_per_mol": 385.7}
{"bond": "N-H", "radicals_formed": "CSC[N]C(=O)CCO + [H]", "enthalpy_of_homolysis_kj_per_mol": 452.5}
{"bond": "C-H", "radicals_formed": "CSCNC(=O)[CH]CO + [H]", "enthalpy_of_homolysis_kj_per_mol": 401.4}
{"bond": "C-H", "radicals_formed": "CSCNC(=O)C[CH]O + [H]", "enthalpy_of_homolysis_kj_per_mol": 405.2}
{"bond": "O-H", "radicals_formed": "CSCNC(=O)CC[O] + [H]", "enthalpy_of_homolysis_kj_per_mol": 449.7}

CC1CCCC(Cl)C1:

{"bond": "C-C", "radicals_formed": "[CH3] + ClC1C[CH]CCC1", "enthalpy_of_homolysis_kj_per_mol": 373.6}
{"bond": "C-Cl", "radicals_formed": "CC1C[CH]CCC1 + [Cl]", "enthalpy_of_homolysis_kj_per_mol": 361.0}
{"bond": "C-H", "radicals_formed": "[CH2]C1CCCC(Cl)C1 + [H]", "enthalpy_of_homolysis_kj_per_mol": 426.5}
{"bond": "C-H", "radicals_formed": "C[C]1CCCC(Cl)C1 + [H]", "enthalpy_of_homolysis_kj_per_mol": 407.1}
{"bond": "C-H", "radicals_formed": "CC1[CH]CCC(Cl)C1 + [H]", "enthalpy_of_homolysis_kj_per_mol": 416.6}
{"bond": "C-H", "radicals_formed": "CC1C[CH]CC(Cl)C1 + [H]", "enthalpy_of_homolysis_kj_per_mol": 414.3}
{"bond": "C-H", "radicals_formed": "CC1CC[CH]C(Cl)C1 + [H]", "enthalpy_of_homolysis_kj_per_mol": 411.5}
{"bond": "C-H", "radicals_formed": "CC1CCC[C](Cl)C1 + [H]", "enthalpy_of_homolysis_kj_per_mol": 404.1}
{"bond": "C-H", "radicals_formed": "CC1[CH]C(Cl)CCC1 + [H]", "enthalpy_of_homolysis_kj_per_mol": 419.8}

C#CC(C=C)C=O:

{"bond": "C-C", "radicals_formed": "[C]#C + C=C[CH]C=O", "enthalpy_of_homolysis_kj_per_mol": 429.8}
{"bond": "C-C", "radicals_formed": "C#C[CH]C=O + [CH]=C", "enthalpy_of_homolysis_kj_per_mol": 344.5}
{"bond": "C-C", "radicals_formed": "C#C[CH]C=C + [CH]=O", "enthalpy_of_homolysis_kj_per_mol": 250.9}
{"bond": "C-H", "radicals_formed": "[C]#CC(C=C)C=O + [H]", "enthalpy_of_homolysis_kj_per_mol": 559.0}
{"bond": "C-H", "radicals_formed": "C#C[C](C=C)C=O + [H]", "enthalpy_of_homolysis_kj_per_mol": 300.5}
{"bond": "C-H", "radicals_formed": "C#CC([C]=C)C=O + [H]", "enthalpy_of_homolysis_kj_per_mol": 461.4}
{"bond": "C-H", "radicals_formed": "[CH]=CC(C#C)C=O + [H]", "enthalpy_of_homolysis_kj_per_mol": 470.9}
{"bond": "C-H", "radicals_formed": "C#CC([C]=O)C=C + [H]", "enthalpy_of_homolysis_kj_per_mol": 379.9}

CC1NC(=O)C1Cl:

{"bond": "C-C", "radicals_formed": "[CH3] + O=C1N[CH]C1Cl", "enthalpy_of_homolysis_kj_per_mol": 377.2}
{"bond": "C-Cl", "radicals_formed": "CC1[CH]C(=O)N1 + [Cl]", "enthalpy_of_homolysis_kj_per_mol": 345.2}
{"bond": "C-H", "radicals_formed": "[CH2]C1NC(=O)C1Cl + [H]", "enthalpy_of_homolysis_kj_per_mol": 424.2}
{"bond": "C-H", "radicals_formed": "C[C]1NC(=O)C1Cl + [H]", "enthalpy_of_homolysis_kj_per_mol": 402.6}
{"bond": "N-H", "radicals_formed": "CC1[N]C(=O)C1Cl + [H]", "enthalpy_of_homolysis_kj_per_mol": 454.5}
{"bond": "C-H", "radicals_formed": "CC1NC(=O)[C]1Cl + [H]", "enthalpy_of_homolysis_kj_per_mol": 401.0}